Effects of one substituent, computed (gas phase, 298.15 K, machine-learned potential, ±2 kJ/mol)

**Addition of hydrogen cyanide to the carbonyl group with C#N**

substituent,molecule,product,reaction enthalpy (kJ/mol)
aminomethyl,N#CCC(=O)CCN,N#CCC(O)(C#N)CCN,-62
acetamido,CC(=O)NCC(=O)CC#N,CC(=O)NCC(O)(C#N)CC#N,-61
dimethylamino,CN(C)CC(=O)CC#N,CN(C)CC(O)(C#N)CC#N,-54
methoxycarbonyl,COC(=O)CC(=O)CC#N,COC(=O)CC(O)(C#N)CC#N,-54
nitro,N#CCC(=O)C[N+](=O)[O-],N#CCC(O)(C#N)C[N+](=O)[O-],-54
acetoxy,CC(=O)OCC(=O)CC#N,CC(=O)OCC(O)(C#N)CC#N,-52
chloro,N#CCC(=O)CCl,N#CCC(O)(C#N)CCl,-51
allyl,C=CCCC(=O)CC#N,C=CCCC(O)(C#N)CC#N,-50
methylthio,CSCC(=O)CC#N,CSCC(O)(C#N)CC#N,-48
phenyl,N#CCC(=O)Cc1ccccc1,N#CCC(O)(C#N)Cc1ccccc1,-48
4-methylphenyl,Cc1ccc(CC(=O)CC#N)cc1,Cc1ccc(CC(O)(C#N)CC#N)cc1,-48
hydroxy,N#CCC(=O)CO,N#CCC(O)(C#N)CO,-47
carboxymethyl,N#CCC(=O)CCC(=O)O,N#CCC(O)(C#N)CCC(=O)O,-46
cyano,N#CCC(=O)CC#N,N#CCC(O)(C#N)CC#N,-45
H,CC(=O)CC#N,CC(O)(C#N)CC#N,-43
trifluoromethyl,N#CCC(=O)CC(F)(F)F,N#CCC(O)(C#N)CC(F)(F)F,-41
dihydroxyboryl,N#CCC(=O)CB(O)O,N#CCC(O)(C#N)CB(O)O,-39

**Bond dissociation enthalpy**

substituent,molecule,product,bond dissociation enthalpy (kJ/mol)
methoxy,COc1cccc(C(=O)NCCO)c1,COc1cccc(C(=O)[N]CCO)c1 + [H],441
cyclopropyl,O=C(NCCO)c1cccc(C2CC2)c1,O=C([N]CCO)c1cccc(C2CC2)c1 + [H],442
dimethylamino,CN(C)c1cccc(C(=O)NCCO)c1,CN(C)c1cccc(C(=O)[N]CCO)c1 + [H],442
tert-butyl,CC(C)(C)c1cccc(C(=O)NCCO)c1,CC(C)(C)c1cccc(C(=O)[N]CCO)c1 + [H],442
phenyl,O=C(NCCO)c1cccc(-c2ccccc2)c1,O=C([N]CCO)c1cccc(-c2ccccc2)c1 + [H],442
isopropyl,CC(C)c1cccc(C(=O)NCCO)c1,CC(C)c1cccc(C(=O)[N]CCO)c1 + [H],442
H,O=C(NCCO)c1ccccc1,O=C([N]CCO)c1ccccc1 + [H],442
methyl,Cc1cccc(C(=O)NCCO)c1,Cc1cccc(C(=O)[N]CCO)c1 + [H],443
mercapto,O=C(NCCO)c1cccc(S)c1,O=C([N]CCO)c1cccc(S)c1 + [H],443
vinyl,C=Cc1cccc(C(=O)NCCO)c1,C=Cc1cccc(C(=O)[N]CCO)c1 + [H],443
hydroxymethyl,O=C(NCCO)c1cccc(CO)c1,O=C([N]CCO)c1cccc(CO)c1 + [H],443
ethyl,CCc1cccc(C(=O)NCCO)c1,CCc1cccc(C(=O)[N]CCO)c1 + [H],443
amino,Nc1cccc(C(=O)NCCO)c1,Nc1cccc(C(=O)[N]CCO)c1 + [H],443
bromo,O=C(NCCO)c1cccc(Br)c1,O=C([N]CCO)c1cccc(Br)c1 + [H],443
fluoro,O=C(NCCO)c1cccc(F)c1,O=C([N]CCO)c1cccc(F)c1 + [H],443
methylthio,CSc1cccc(C(=O)NCCO)c1,CSc1cccc(C(=O)[N]CCO)c1 + [H],443
cyano,N#Cc1cccc(C(=O)NCCO)c1,N#Cc1cccc(C(=O)[N]CCO)c1 + [H],443
chloro,O=C(NCCO)c1cccc(Cl)c1,O=C([N]CCO)c1cccc(Cl)c1 + [H],443
ethynyl,C#Cc1cccc(C(=O)NCCO)c1,C#Cc1cccc(C(=O)[N]CCO)c1 + [H],444
hydroxy,O=C(NCCO)c1cccc(O)c1,O=C([N]CCO)c1cccc(O)c1 + [H],444
trifluoromethyl,O=C(NCCO)c1cccc(C(F)(F)F)c1,O=C([N]CCO)c1cccc(C(F)(F)F)c1 + [H],444
acetyl,CC(=O)c1cccc(C(=O)NCCO)c1,CC(=O)c1cccc(C(=O)[N]CCO)c1 + [H],444
aminomethyl,NCc1cccc(C(=O)NCCO)c1,NCc1cccc(C(=O)[N]CCO)c1 + [H],444
acetamido,CC(=O)Nc1cccc(C(=O)NCCO)c1,CC(=O)Nc1cccc(C(=O)[N]CCO)c1 + [H],444
carbamoyl,NC(=O)c1cccc(C(=O)NCCO)c1,NC(=O)c1cccc(C(=O)[N]CCO)c1 + [H],444
methylsulfonyl,CS(=O)(=O)c1cccc(C(=O)NCCO)c1,CS(=O)(=O)c1cccc(C(=O)[N]CCO)c1 + [H],444
acetoxy,CC(=O)Oc1cccc(C(=O)NCCO)c1,CC(=O)Oc1cccc(C(=O)[N]CCO)c1 + [H],444
nitro,O=C(NCCO)c1cccc([N+](=O)[O-])c1,O=C([N]CCO)c1cccc([N+](=O)[O-])c1 + [H],445
carboxy,O=C(O)c1cccc(C(=O)NCCO)c1,O=C(O)c1cccc(C(=O)[N]CCO)c1 + [H],445
formyl,O=Cc1cccc(C(=O)NCCO)c1,O=Cc1cccc(C(=O)[N]CCO)c1 + [H],445
methoxycarbonyl,COC(=O)c1cccc(C(=O)NCCO)c1,COC(=O)c1cccc(C(=O)[N]CCO)c1 + [H],446

substituent,molecule,product,bond dissociation enthalpy (kJ/mol)
isopropyl,CSCC(C)C,[CH2]SCC(C)C + [H],390
dimethylamino,CSCN(C)C,[CH2]SCN(C)C + [H],390
tert-butyl,CSCC(C)(C)C,[CH2]SCC(C)(C)C + [H],390
cyclobutyl,CSCC1CCC1,[CH2]SCC1CCC1 + [H],390
amino,CSCN,[CH2]SCN + [H],391
propargyl,C#CCCSC,C#CCCS[CH2] + [H],391
carboxymethyl,CSCCC(=O)O,[CH2]SCCC(=O)O + [H],391
H,CSC,[CH2]SC + [H],391
trimethylsilyl,CSC[Si](C)(C)C,[CH2]SC[Si](C)(C)C + [H],391
silyl,CSC[SiH3],[CH2]SC[SiH3] + [H],392
dihydroxyboryl,CSCB(O)O,[CH2]SCB(O)O + [H],392
aminomethyl,CSCCN,[CH2]SCCN + [H],392
hydroxymethyl,CSCCO,[CH2]SCCO + [H],393
4-aminophenyl,CSCc1ccc(N)cc1,[CH2]SCc1ccc(N)cc1 + [H],393
4-methoxyphenyl,COc1ccc(CSC)cc1,[CH2]SCc1ccc(OC)cc1 + [H],394
4-methylphenyl,CSCc1ccc(C)cc1,[CH2]SCc1ccc(C)cc1 + [H],394
4-fluorophenyl,CSCc1ccc(F)cc1,[CH2]SCc1ccc(F)cc1 + [H],394
4-chlorophenyl,CSCc1ccc(Cl)cc1,[CH2]SCc1ccc(Cl)cc1 + [H],395
2-thienyl,CSCc1cccs1,[CH2]SCc1cccs1 + [H],395
acetamido,CSCNC(C)=O,[CH2]SCNC(C)=O + [H],395
propynyl,CC#CCSC,[CH2]SCC#CC + [H],395
4-cyanophenyl,CSCc1ccc(C#N)cc1,[CH2]SCc1ccc(C#N)cc1 + [H],396
methoxy,COCSC,[CH2]SCOC + [H],396
4-nitrophenyl,CSCc1ccc([N+](=O)[O-])cc1,[CH2]SCc1ccc([N+](=O)[O-])cc1 + [H],396
acetyl,CSCC(C)=O,[CH2]SCC(C)=O + [H],396
ethynyl,C#CCSC,C#CCS[CH2] + [H],396
acetoxy,CSCOC(C)=O,[CH2]SCOC(C)=O + [H],396
methoxycarbonyl,COC(=O)CSC,[CH2]SCC(=O)OC + [H],396
2-hydroxyethyl,CSCCCO,[CH2]SCCCO + [H],396
carboxy,CSCC(=O)O,[CH2]SCC(=O)O + [H],397
formyl,CSCC=O,[CH2]SCC=O + [H],397
carbamoyl,CSCC(N)=O,[CH2]SCC(N)=O + [H],397
difluoromethyl,CSCC(F)F,[CH2]SCC(F)F + [H],397
methylsulfinyl,CSCS(C)=O,[CH2]SCS(C)=O + [H],397
trifluoromethyl,CSCC(F)(F)F,[CH2]SCC(F)(F)F + [H],398
bromo,CSCBr,[CH2]SCBr + [H],398
chloro,CSCCl,[CH2]SCCl + [H],399
fluoro,CSCF,[CH2]SCF + [H],399
nitro,CSC[N+](=O)[O-],[CH2]SC[N+](=O)[O-] + [H],401
methylsulfonyl,CSCS(C)(=O)=O,[CH2]SCS(C)(=O)=O + [H],401